Calculated conformers (gas phase, atoms numbered as in the SMILES, hydrogens last, ±0.4 kJ/mol)

**O/N=C/[C@H]1C[C@H](F)C[C@@H]1CC[C@@H]1C[C@H]2CCN[C@H]21**

conformer: shape | ΔE (kJ/mol)
- 1: H19-O1-N2-C3 180°; N2-C3-C4-C5 128°; C8-C9-C10-C11 67°; C9-C10-C11-C12 -179°; C10-C11-C12-C13 -71° | 0.0
- 2: H19-O1-N2-C3 176°; N2-C3-C4-C5 121°; C8-C9-C10-C11 -176°; C9-C10-C11-C12 -59°; C10-C11-C12-C13 -74° | 1.4
- 3: H19-O1-N2-C3 -176°; N2-C3-C4-C5 -73°; C8-C9-C10-C11 -177°; C9-C10-C11-C12 -64°; C10-C11-C12-C13 -77° | 1.7
- 4: H19-O1-N2-C3 179°; N2-C3-C4-C5 -114°; C8-C9-C10-C11 180°; C9-C10-C11-C12 -174°; C10-C11-C12-C13 176° | 3.0
- 5: H19-O1-N2-C3 -179°; N2-C3-C4-C5 0°; C8-C9-C10-C11 -65°; C9-C10-C11-C12 164°; C10-C11-C12-C13 -72° | 4.6

**O/N=C/[C@H]1C[C@H](O)[C@@H]2COCC[C@@H]21**

- 1: H14-O1-N2-C3 179°; N2-C3-C4-C5 120°; C5-C6-O7-H20 -145°; C6 on C8 axial; C4 on C13 equatorial; hydrogen bond O7-H···O10 2.07 Å | 0.0
- 2: H14-O1-N2-C3 179°; N2-C3-C4-C5 -118°; C5-C6-O7-H20 -142°; C6 on C8 axial; C4 on C13 equatorial; hydrogen bond O7-H···O10 2.01 Å | 1.4
- 3: H14-O1-N2-C3 179°; N2-C3-C4-C5 130°; C5-C6-O7-H20 170°; C6 on C8 equatorial; C4 on C13 axial | 7.1
- 4: H14-O1-N2-C3 180°; N2-C3-C4-C5 130°; C5-C6-O7-H20 66°; C6 on C8 equatorial; C4 on C13 axial | 7.7
- 5: H14-O1-N2-C3 -179°; N2-C3-C4-C5 -122°; C5-C6-O7-H20 169°; C6 on C8 equatorial; C4 on C13 axial | 10.6

**O/N=C/[C@H]1C[C@@H](O)[C@@H]2COCC[C@@H]21**

- 1: H14-O1-N2-C3 -178°; N2-C3-C4-C5 -16°; C5-C6-O7-H20 49°; C6 on C8 axial; C4 on C13 equatorial; hydrogen bond O7-H···N2 2.22 Å | 0.0
- 2: H14-O1-N2-C3 179°; N2-C3-C4-C5 129°; C5-C6-O7-H20 174°; C6 on C8 equatorial; C4 on C13 axial | 5.5
- 3: H14-O1-N2-C3 -178°; N2-C3-C4-C5 -30°; C5-C6-O7-H20 18°; C6 on C8 equatorial; C4 on C13 axial; hydrogen bond O7-H···N2 2.14 Å | 9.0
- 4: H14-O1-N2-C3 179°; N2-C3-C4-C5 122°; C5-C6-O7-H20 -164°; C6 on C8 axial; C4 on C13 equatorial | 9.1
- 5: H14-O1-N2-C3 -180°; N2-C3-C4-C5 1°; C5-C6-O7-H20 -44°; C6 on C8 equatorial; C4 on C13 axial | 11.6

**O/N=C\[C@H]1C[C@H](O)[C@H]2COCC[C@H]21**

- 1: H14-O1-N2-C3 -177°; N2-C3-C4-C5 166°; C5-C6-O7-H20 76°; C6 on C8 axial; C4 on C13 equatorial | 0.0
- 2: H14-O1-N2-C3 -178°; N2-C3-C4-C5 167°; C5-C6-O7-H20 168°; C6 on C8 axial; C4 on C13 equatorial | 1.6
- 3: H14-O1-N2-C3 -178°; N2-C3-C4-C5 164°; C5-C6-O7-H20 -60°; C6 on C8 axial; C4 on C13 equatorial | 2.9
- 4: H14-O1-N2-C3 180°; N2-C3-C4-C5 -37°; C5-C6-O7-H20 75°; C6 on C8 axial; C4 on C13 equatorial | 14.5
- 5: H14-O1-N2-C3 -178°; N2-C3-C4-C5 171°; C5-C6-O7-H20 65° | 17.3

**O/N=C\[C@H]1C[C@H](O)[C@H]2COCC[C@@H]21**

- 1: H14-O1-N2-C3 -178°; N2-C3-C4-C5 149°; C5-C6-O7-H20 69°; C6 on C8 equatorial; C4 on C13 equatorial | 0.0
- 2: H14-O1-N2-C3 180°; N2-C3-C4-C5 -54°; C5-C6-O7-H20 70°; C6 on C8 equatorial; C4 on C13 equatorial | 4.2
- 3: H14-O1-N2-C3 -178°; N2-C3-C4-C5 146°; C5-C6-O7-H20 68° | 22.0
- 4: H14-O1-N2-C3 -177°; N2-C3-C4-C5 146°; C5-C6-O7-H20 170° | 22.7
- 5: H14-O1-N2-C3 -179°; N2-C3-C4-C5 -54°; C5-C6-O7-H20 71° | 26.0

**O/N=C/[C@H]1C[C@H]1CC[C@H]1CC[C@@H]2CCCC[C@@H]2N1**

- 1: H19-O1-N2-C3 -180°; N2-C3-C4-C5 2°; C5-C6-C7-C8 173°; C6-C7-C8-C9 -75°; C7-C8-C9-C10 169°; C8 on C9 equatorial; C13 on C12 equatorial; C16 on C17 axial; C11 on C12 axial; N18 on C17 equatorial | 0.0
- 2: H19-O1-N2-C3 179°; N2-C3-C4-C5 152°; C5-C6-C7-C8 148°; C6-C7-C8-C9 -177°; C7-C8-C9-C10 70°; C8 on C9 axial; C13 on C12 axial; C16 on C17 equatorial; C11 on C12 equatorial; N18 on C17 axial | 2.2
- 3: H19-O1-N2-C3 -179°; N2-C3-C4-C5 2°; C5-C6-C7-C8 145°; C6-C7-C8-C9 53°; C7-C8-C9-C10 153°; C8 on C9 equatorial; C13 on C12 equatorial; C16 on C17 axial; C11 on C12 axial; N18 on C17 equatorial | 2.5
- 4: H19-O1-N2-C3 -167°; N2-C3-C4-C5 -149°; C5-C6-C7-C8 158°; C6-C7-C8-C9 -164°; C7-C8-C9-C10 -51°; C8 on C9 equatorial; C13 on C12 equatorial; C16 on C17 axial; C11 on C12 axial; N18 on C17 equatorial | 12.3
- 5: H19-O1-N2-C3 179°; N2-C3-C4-C5 155°; C5-C6-C7-C8 43°; C6-C7-C8-C9 -62°; C7-C8-C9-C10 -169°; C8 on C9 equatorial; C13 on C12 equatorial; C16 on C17 axial; C11 on C12 axial; N18 on C17 equatorial | 16.9